Reaction energies, computed (gas phase, 298.15 K, ±1.7 to 4 kJ/mol)

reaction	reaction enthalpy (kJ/mol)	ΔG (kJ/mol)
CC(=O)NCOC(=O)C(O)C(N)=O + methane (C) = ethane (CC) + NC(=O)C(O)C(=O)OCNC=O	55	50
CC(=O)NCOC(=O)C(O)C(N)=O + chlorine (ClCl) = CC(=O)NCOC(=O)C(O)(Cl)C(N)=O + hydrogen chloride (Cl)	-114	-110
CC(=O)NCOC(=O)C(O)C(N)=O + water (O) = acetic acid (CC(=O)O) + NCOC(=O)C(O)C(N)=O	20	11
CC(=O)NCOC(=O)C(O)C(N)=O + water (O) = CC(=O)NCO + NC(=O)C(O)C(=O)O	0	-7
CC(=O)NCOC(=O)C(O)C(N)=O = CC(=O)NCOC(=O)C(=O)C(N)=O + hydrogen ([H][H])	120	78
CC(=O)NCOC(=O)C(O)C(N)=O + water (O) = CC(=O)NCOC(=O)C(O)C(=O)O + ammonia (N)	30	27
CC(=O)NCOC(=O)C(O)C(N)=O + methane (C) = CC(=O)NCOC(=O)CO + acetamide (CC(N)=O)	27	5
CC(=O)NCOC(=O)C(O)C(N)=O + chlorine (ClCl) = CC(=O)NC(Cl)OC(=O)C(O)C(N)=O + hydrogen chloride (Cl)	-105	-101
C#Cc1cnc(SC)cn1 + hydrogen peroxide (OO) = C#Cc1cnc(S(C)=O)cn1 + water (O)	-195	-189
C#Cc1cnc(SC)cn1 + chlorine (ClCl) = C#Cc1cnc(SCCl)cn1 + hydrogen chloride (Cl)	-106	-103
C#Cc1cnc(SC)cn1 + nitric acid (O[N+](=O)[O-]) = C#Cc1ncc(SC)nc1[N+](=O)[O-] + water (O)	-97	-92
C#Cc1cnc(SC)cn1 + hydrogen ([H][H]) = C=Cc1cnc(SC)cn1	-185	-148
C#Cc1cnc(SC)cn1 + nitric acid (O[N+](=O)[O-]) = C#Cc1cnc(SC)c([N+](=O)[O-])n1 + water (O)	-94	-90
C#Cc1cnc(SC)cn1 + methane (C) = acetylene (C#C) + CSc1cnc(C)cn1	19	18
C#Cc1cnc(SC)cn1 + chlorine (ClCl) = C#Cc1cnc(SC)c(Cl)n1 + hydrogen chloride (Cl)	-126	-123
C#Cc1cnc(SC)cn1 + chlorine (ClCl) = C#Cc1ncc(SC)nc1Cl + hydrogen chloride (Cl)	-122	-119
BCF + chlorine (ClCl) = BC(F)Cl + hydrogen chloride (Cl)	-131	-128
COC=CC=NCCl + methane (C) = C=NCCl + CC=COC	59	54
COC=CC=NCCl + hydrogen chloride (Cl) = COC(Cl)CC=NCCl	-42	4
COC=CC=NCCl + methane (C) = methyl vinyl ether (C=COC) + CC=NCCl	35	29
COC=CC=NCCl + chlorine (ClCl) = COC=CC=NC(Cl)Cl + hydrogen chloride (Cl)	-108	-101
COC=CC=NCCl + hydrogen chloride (Cl) = COCC(Cl)C=NCCl	-16	30
COC=CC=NCCl + hydrogen bromide (Br) = COCC(Br)C=NCCl	-26	21
COC=CC=NCCl + water (O) = COC(O)CC=NCCl	-46	5
COC=CC=NCCl + hydrogen ([H][H]) = COC=CCNCCl	-88	-49
C=Cc1cc(C(F)(F)F)n[nH]1 + hydrogen bromide (Br) = CC(Br)c1cc(C(F)(F)F)n[nH]1	-66	-19
C=Cc1cc(C(F)(F)F)n[nH]1 + 1,3-butadiene (C=CC=C) = FC(F)(F)c1cc(C2CC=CCC2)[nH]n1	-163	-98
C=Cc1cc(C(F)(F)F)n[nH]1 + hydrogen ([H][H]) = CCc1cc(C(F)(F)F)n[nH]1	-119	-84
C=Cc1cc(C(F)(F)F)n[nH]1 + bromine (BrBr) = FC(F)(F)c1cc(C(Br)CBr)[nH]n1	-101	-52
C=Cc1cc(C(F)(F)F)n[nH]1 + water (O) = OCCc1cc(C(F)(F)F)n[nH]1	-40	9
C=Cc1cc(C(F)(F)F)n[nH]1 + methane (C) = ethylene (C=C) + Cc1cc(C(F)(F)F)n[nH]1	26	20
C=Cc1cc(C(F)(F)F)n[nH]1 + nitric acid (O[N+](=O)[O-]) = C=Cc1[nH]nc(C(F)(F)F)c1[N+](=O)[O-] + water (O)	-95	-86
C=Cc1cc(C(F)(F)F)n[nH]1 + hydrogen chloride (Cl) = FC(F)(F)c1cc(CCCl)[nH]n1	-55	-9
O=C(O)CNS(=O)(=O)CBr + hydrogen chloride (Cl) = O=C(O)CNS(=O)(=O)CCl + hydrogen bromide (Br)	9	9
O=C(O)CNS(=O)(=O)CBr + ammonia (N) = NCS(=O)(=O)NCC(=O)O + hydrogen bromide (Br)	-5	-4
O=C(O)CNS(=O)(=O)CBr + methane (C) = acetic acid (CC(=O)O) + CNS(=O)(=O)CBr	8	-6
O=C(O)CNS(=O)(=O)CBr = CNS(=O)(=O)CBr + carbon dioxide (O=C=O)	-30	-77
O=C(O)CNS(=O)(=O)CBr + chlorine (ClCl) = O=C(O)C(Cl)NS(=O)(=O)CBr + hydrogen chloride (Cl)	-105	-103
O=C(O)CNS(=O)(=O)CBr + methane (C) = CCNS(=O)(=O)CBr + formic acid (O=CO)	30	20
O=C(O)CNS(=O)(=O)CBr + methylamine (CN) = CNC(=O)CNS(=O)(=O)CBr + water (O)	-36	-32
O=C(O)CNS(=O)(=O)CBr + methanol (CO) = COC(=O)CNS(=O)(=O)CBr + water (O)	-23	-18
CC(=O)NC1CC(Cl)CCC1C(C)(C)C = CC(=O)NC1C=CCCC1C(C)(C)C + hydrogen chloride (Cl)	69	20
CC(=O)NC1CC(Cl)CCC1C(C)(C)C + water (O) = CC(=O)NC1CC(O)CCC1C(C)(C)C + hydrogen chloride (Cl)	17	19
CC(=O)NC1CC(Cl)CCC1C(C)(C)C + methane (C) = ethane (CC) + CC(C)(C)C1CCC(Cl)CC1NC=O	40	37
CC(=O)NC1CC(Cl)CCC1C(C)(C)C + chlorine (ClCl) = CC(=O)NC1CC(Cl)CCC1C(C)(C)CCl + hydrogen chloride (Cl)	-119	-118
CC(=O)NC1CC(Cl)CCC1C(C)(C)C = CC(=O)NC1CC=CCC1C(C)(C)C + hydrogen chloride (Cl)	62	14
CC(=O)NC1CC(Cl)CCC1C(C)(C)C + methane (C) = CC(=O)NC1CC(Cl)CCC1C + isobutane (CC(C)C)	3	-11
CC(=O)NC1CC(Cl)CCC1C(C)(C)C + chlorine (ClCl) = CC(=O)NC1CC(Cl)(Cl)CCC1C(C)(C)C + hydrogen chloride (Cl)	-120	-117
CC(=O)NC1CC(Cl)CCC1C(C)(C)C + water (O) = acetic acid (CC(=O)O) + CC(C)(C)C1CCC(Cl)CC1N	26	19
CSc1cccc(NC(=O)CC(C)(C)C)c1 + water (O) = CC(C)(C)CC(=O)O + CSc1cccc(N)c1	15	5
CSc1cccc(NC(=O)CC(C)(C)C)c1 + chlorine (ClCl) = CSc1cccc(NC(=O)CC(C)(C)CCl)c1 + hydrogen chloride (Cl)	-122	-118
CSc1cccc(NC(=O)CC(C)(C)C)c1 + chlorine (ClCl) = CC(C)(C)CC(=O)Nc1cccc(SCCl)c1 + hydrogen chloride (Cl)	-109	-105
CSc1cccc(NC(=O)CC(C)(C)C)c1 + nitric acid (O[N+](=O)[O-]) = CSc1ccc([N+](=O)[O-])c(NC(=O)CC(C)(C)C)c1 + water (O)	-135	-126
CSc1cccc(NC(=O)CC(C)(C)C)c1 + nitric acid (O[N+](=O)[O-]) = CSc1cc(NC(=O)CC(C)(C)C)ccc1[N+](=O)[O-] + water (O)	-104	-97
CSc1cccc(NC(=O)CC(C)(C)C)c1 + methane (C) = neopentane (CC(C)(C)C) + CSc1cccc(NC(C)=O)c1	9	0
CSc1cccc(NC(=O)CC(C)(C)C)c1 + methane (C) = CCC(C)(C)C + CSc1cccc(NC=O)c1	39	26
CSc1cccc(NC(=O)CC(C)(C)C)c1 + hydrogen peroxide (OO) = CS(=O)c1cccc(NC(=O)CC(C)(C)C)c1 + water (O)	-212	-206